Electron affinities of radicals (calculated, gas phase, 298.15 K, from a machine-learned potential, ±2 kJ/mol)

| radical | anion | electron affinity (kJ/mol) |
| --- | --- | --- |
| [O]CC1COC(Cl)C1 | [O-]CC1COC(Cl)C1 | 233.0 |
| [O]Cn1cnnn1 | [O-]Cn1cnnn1 | 330.8 |
| CSC(Br)C[O] | CSC(Br)C[O-] | 250.3 |
| N#Cn1nccc1[N]N | N#Cn1nccc1[N-]N | 198.9 |
| N#Cn1nccc1N[NH] | N#Cn1nccc1N[NH-] | 129.8 |
| COCC=C[N]C(C)=O | COCC=C[N-]C(C)=O | 251.5 |
| [CH2]C(=O)NC=CCOC | [CH2-]C(=O)NC=CCOC | 187.8 |